Conformers (computed, isolated molecules, atoms numbered as in the SMILES, hydrogens last, ±0.1 kcal/mol)

**CC#C/C=C\OCCC(=O)O**

conformer: shape | ΔE (kcal/mol)
1: C4-C5-O6-C7 -3°; C5-O6-C7-C8 -78°; O6-C7-C8-C9 170°; C7-C8-C9-O10 -3°; C8-C9-O11-H21 180° | 0.00
2: C4-C5-O6-C7 0°; C5-O6-C7-C8 -180°; O6-C7-C8-C9 180°; C7-C8-C9-O10 -1°; C8-C9-O11-H21 180° | 1.02
3: C4-C5-O6-C7 174°; C5-O6-C7-C8 -96°; O6-C7-C8-C9 76°; C7-C8-C9-O10 24°; C8-C9-O11-H21 -178° | 1.25
4: C4-C5-O6-C7 1°; C5-O6-C7-C8 178°; O6-C7-C8-C9 -70°; C7-C8-C9-O10 -28°; C8-C9-O11-H21 178° | 1.28
5: C4-C5-O6-C7 -171°; C5-O6-C7-C8 -175°; O6-C7-C8-C9 180°; C7-C8-C9-O10 1°; C8-C9-O11-H21 -180° | 1.31

**C=Cc1ccc(C(C)C)nn1**

1: C1-C2-C3-C4 180°; C5-C6-C7-C8 119° | 0.00
2: C1-C2-C3-C4 -3°; C5-C6-C7-C8 -64° | 0.02

**N=C(O)Cc1ccccc1**

1: N1-C2-O3-H12 0°; N1-C2-C4-C5 0°; C2-C4-C5-C6 90° | 0.00
2: N1-C2-O3-H12 -2°; N1-C2-C4-C5 103°; C2-C4-C5-C6 73° | 1.79
3: N1-C2-O3-H12 170°; N1-C2-C4-C5 -136°; C2-C4-C5-C6 71° | 3.46

19
N=C(O)Cc1ccccc1 conformer 1, 0.00 kcal/mol
N -1.2121 -1.5557 1.6546
C -0.1327 -1.0587 2.0877
O 0.2972 -1.3618 3.3330
C 0.8307 -0.1188 1.4094
C 0.4163 0.2614 0.0186
C -0.3909 1.3764 -0.2015
C -0.8054 1.7093 -1.4861
C -0.4172 0.9268 -2.5679
C 0.3863 -0.1886 -2.3586
C 0.7985 -0.5181 -1.0724
H -1.3982 -1.2347 0.7096
H -0.3624 -1.9618 3.7009
H 0.9259 0.7639 2.0433
H 1.8086 -0.6025 1.4058
H -0.6951 1.9870 0.6389
H -1.4288 2.5784 -1.6418
H -0.7368 1.1855 -3.5671
H 0.6934 -0.8004 -3.1948
H 1.4228 -1.3876 -0.9116

19
N=C(O)Cc1ccccc1 conformer 2, 1.79 kcal/mol
N -0.1279 0.6415 3.1466
C -0.1534 1.1770 1.9987
O -1.2043 1.9491 1.6475
C 0.8548 1.0752 0.8865
C 0.3979 0.1410 -0.2092
C -0.6125 0.5173 -1.0947
C -1.0368 -0.3544 -2.0896
C -0.4554 -1.6127 -2.2140
C 0.5525 -1.9936 -1.3373
C 0.9745 -1.1199 -0.3398
H 0.7135 0.0895 3.2680
H -1.8123 1.9276 2.3966
H 1.0135 2.0749 0.4812
H 1.7965 0.7232 1.3027
H -1.0698 1.4920 -0.9950
H -1.8206 -0.0515 -2.7694
H -0.7845 -2.2888 -2.9902
H 1.0126 -2.9674 -1.4281
H 1.7619 -1.4202 0.3395

19
N=C(O)Cc1ccccc1 conformer 3, 3.46 kcal/mol
N 1.6862 -1.9674 -2.3125
C 1.0842 -1.6981 -1.2344
O 1.6239 -1.9589 -0.0125
C -0.3029 -1.1085 -1.2304
C -0.4532 0.0108 -0.2325
C 0.1669 1.2415 -0.4611
C 0.0663 2.2661 0.4697
C -0.6526 2.0741 1.6474
C -1.2697 0.8538 1.8863
C -1.1686 -0.1726 0.9490
H 2.5949 -2.3792 -2.1081
H 1.0887 -1.5367 0.6686
H -0.5115 -0.7724 -2.2427
H -1.0058 -1.9088 -0.9907
H 0.7307 1.3895 -1.3733
H 0.5478 3.2146 0.2792
H -0.7316 2.8730 2.3705
H -1.8327 0.6985 2.7956
H -1.6612 -1.1193 1.1321